Heats of reaction, calculated (gas phase, 298.15 K, ±0.4 to 0.8 kcal/mol)

reaction: type | reaction enthalpy (kcal/mol)
- O=CC(Cl)Cc1ccc(Cl)cc1[N+](=O)[O-] + O (water) ⇌ O=CC(Cl)Cc1ccc(Cl)cc1 + O[N+](=O)[O-] (nitric acid): reverse of the nitration of the aromatic ring with nitric acid | 27.6
- OC(O)C(Cl)Cc1ccc(Cl)cc1 ⇌ O=CC(Cl)Cc1ccc(Cl)cc1 + O (water): reverse of the hydration of the carbonyl group | 10.5
- CN=CC(Cl)Cc1ccc(Cl)cc1 + O (water) ⇌ O=CC(Cl)Cc1ccc(Cl)cc1 + CN (methylamine): reverse of the imine formation with methylamine | 6.6
- C=O (formaldehyde) + CC(Cl)Cc1ccc(Cl)cc1 ⇌ O=CC(Cl)Cc1ccc(Cl)cc1 + C (methane): reverse of the exchange of groups with methane | -6.7
- OCC(Cl)Cc1ccc(Cl)cc1 ⇌ O=CC(Cl)Cc1ccc(Cl)cc1 + [H][H] (hydrogen): reverse of the hydrogenation of the C=O bond | 21.9
- O=C(O)C(Cl)Cc1ccc(Cl)cc1 + O (water) ⇌ O=CC(Cl)Cc1ccc(Cl)cc1 + OO (hydrogen peroxide): reverse of the oxidation of the C(=O)-H group with hydrogen peroxide | 87.2
- CCc1ccc(Cl)cc1 + O=CCCl ⇌ O=CC(Cl)Cc1ccc(Cl)cc1 + C (methane): reverse of the exchange of groups with methane | -5.8
- O=CC(Cl)Cc1ccc(Cl)c([N+](=O)[O-])c1 + O (water) ⇌ O=CC(Cl)Cc1ccc(Cl)cc1 + O[N+](=O)[O-] (nitric acid): reverse of the nitration of the aromatic ring with nitric acid | 23.3
- OC(O)C([SiH3])CBr ⇌ O=CC([SiH3])CBr + O (water): reverse of the hydration of the carbonyl group | 7.0
- OCC([SiH3])CBr ⇌ O=CC([SiH3])CBr + [H][H] (hydrogen): reverse of the hydrogenation of the C=O bond | 17.1
- CCBr (bromoethane) + O=CC[SiH3] ⇌ O=CC([SiH3])CBr + C (methane): reverse of the exchange of groups with methane | -1.2
- ON=CC([SiH3])CBr + O (water) ⇌ O=CC([SiH3])CBr + NO (hydroxylamine): reverse of the oxime formation | 12.9
- N#CC(O)C([SiH3])CBr ⇌ O=CC([SiH3])CBr + C#N (hydrogen cyanide): reverse of the addition of hydrogen cyanide to the carbonyl group | 12.4
- O=CC([SiH3])CCl + Br (hydrogen bromide) ⇌ O=CC([SiH3])CBr + Cl (hydrogen chloride): reverse of the exchange of bromine for chlorine | -2.2
- COC(O)C([SiH3])CBr ⇌ O=CC([SiH3])CBr + CO (methanol): reverse of the addition of methanol to the carbonyl group | 11.7
- C=C([SiH3])C=O + Br (hydrogen bromide) ⇌ O=CC([SiH3])CBr: reverse of the loss of hydrogen bromide | -12.8
- CCc1ccco1 (2-ethylfuran) + O=CC[SiH3] ⇌ O=CC([SiH3])Cc1ccco1 + C (methane): reverse of the exchange of groups with methane | -3.2
- ON=CC([SiH3])Cc1ccco1 + O (water) ⇌ O=CC([SiH3])Cc1ccco1 + NO (hydroxylamine): reverse of the oxime formation | 11.5
- O=CC([SiH3])C(Cl)c1ccco1 + Cl (hydrogen chloride) ⇌ O=CC([SiH3])Cc1ccco1 + ClCl (chlorine): reverse of the chlorination of a saturated carbon | 27.8
- O=CC([SiH3])Cc1occc1Cl + Cl (hydrogen chloride) ⇌ O=CC([SiH3])Cc1ccco1 + ClCl (chlorine): reverse of the chlorination of the aromatic ring | 26.7
- OCC([SiH3])Cc1ccco1 ⇌ O=CC([SiH3])Cc1ccco1 + [H][H] (hydrogen): reverse of the hydrogenation of the C=O bond | 15.0
- O=CC([SiH3])Cc1cc([N+](=O)[O-])co1 + O (water) ⇌ O=CC([SiH3])Cc1ccco1 + O[N+](=O)[O-] (nitric acid): reverse of the nitration of the aromatic ring with nitric acid | 27.1
- OC(O)C([SiH3])Cc1ccco1 ⇌ O=CC([SiH3])Cc1ccco1 + O (water): reverse of the hydration of the carbonyl group | 5.1
- CN=CC([SiH3])Cc1ccco1 + O (water) ⇌ O=CC([SiH3])Cc1ccco1 + CN (methylamine): reverse of the imine formation with methylamine | 4.5
- COC(O)C(CCl)CC=O ⇌ O=CCC(C=O)CCl + CO (methanol): reverse of the addition of methanol to the carbonyl group | 12.5
- O=CC(CCl)CCO ⇌ O=CCC(C=O)CCl + [H][H] (hydrogen): reverse of the hydrogenation of the C=O bond | 16.0
- C=O (formaldehyde) + CCC(C=O)CCl ⇌ O=CCC(C=O)CCl + C (methane): reverse of the exchange of groups with methane | -11.6
- O=CC(CCl)CC=NO + O (water) ⇌ O=CCC(C=O)CCl + NO (hydroxylamine): reverse of the oxime formation | 12.2
- N#CC(O)C(CCl)CC=O ⇌ O=CCC(C=O)CCl + C#N (hydrogen cyanide): reverse of the addition of hydrogen cyanide to the carbonyl group | 14.1
- O=CCC(CCl)C(O)O ⇌ O=CCC(C=O)CCl + O (water): reverse of the hydration of the carbonyl group | 8.7
- O=CCC(C=NO)CCl + O (water) ⇌ O=CCC(C=O)CCl + NO (hydroxylamine): reverse of the oxime formation | 12.2
- CN=CC(CCl)CC=O + O (water) ⇌ O=CCC(C=O)CCl + CN (methylamine): reverse of the imine formation with methylamine | 5.1
- CCC=O (propanal) + O=CCO ⇌ O=CCC(O)C=O + C (methane): reverse of the exchange of groups with methane | -5.3
- N#CC(O)C(O)CC=O ⇌ O=CCC(O)C=O + C#N (hydrogen cyanide): reverse of the addition of hydrogen cyanide to the carbonyl group | 14.9
- CN=CC(O)CC=O + O (water) ⇌ O=CCC(O)C=O + CN (methylamine): reverse of the imine formation with methylamine | 5.8
- COC(O)C(O)CC=O ⇌ O=CCC(O)C=O + CO (methanol): reverse of the addition of methanol to the carbonyl group | 14.1
- O=CCC(=O)C=O + [H][H] (hydrogen) ⇌ O=CCC(O)C=O: reverse of the loss of hydrogen from the alcohol | -21.6
- COC(O)CC(O)C=O ⇌ O=CCC(O)C=O + CO (methanol): reverse of the addition of methanol to the carbonyl group | 14.5
- O=CC(O)CC=NO + O (water) ⇌ O=CCC(O)C=O + NO (hydroxylamine): reverse of the oxime formation | 12.7
- O=CCC(O)(Cl)C=O + Cl (hydrogen chloride) ⇌ O=CCC(O)C=O + ClCl (chlorine): reverse of the chlorination of a saturated carbon | 32.0
- CB(O)O + CCC=O (propanal) ⇌ O=CCCB(O)O + C (methane): reverse of the exchange of groups with methane | -3.3
- CC=O (acetaldehyde) + CCB(O)O ⇌ O=CCCB(O)O + C (methane): reverse of the exchange of groups with methane | -6.0
- OB(O)CCC(O)O ⇌ O=CCCB(O)O + O (water): reverse of the hydration of the carbonyl group | 4.1
- OCCCB(O)O ⇌ O=CCCB(O)O + [H][H] (hydrogen): reverse of the hydrogenation of the C=O bond | 16.4
- COC(O)CCB(O)O ⇌ O=CCCB(O)O + CO (methanol): reverse of the addition of methanol to the carbonyl group | 9.5
- CN=CCCB(O)O + O (water) ⇌ O=CCCB(O)O + CN (methylamine): reverse of the imine formation with methylamine | 1.2
- O=CCC(Cl)B(O)O + Cl (hydrogen chloride) ⇌ O=CCCB(O)O + ClCl (chlorine): reverse of the chlorination of a saturated carbon | 27.1
- O=C(O)CCB(O)O + O (water) ⇌ O=CCCB(O)O + OO (hydrogen peroxide): reverse of the oxidation of the C(=O)-H group with hydrogen peroxide | 87.2
- OCCCBr ⇌ O=CCCBr + [H][H] (hydrogen): reverse of the hydrogenation of the C=O bond | 18.1
- OC(O)CCBr ⇌ O=CCCBr + O (water): reverse of the hydration of the carbonyl group | 8.0
- CBr (bromomethane) + CCC=O (propanal) ⇌ O=CCCBr + C (methane): reverse of the exchange of groups with methane | -3.0
- COC(O)CCBr ⇌ O=CCCBr + CO (methanol): reverse of the addition of methanol to the carbonyl group | 12.9
- O=C(O)CCBr + O (water) ⇌ O=CCCBr + OO (hydrogen peroxide): reverse of the oxidation of the C(=O)-H group with hydrogen peroxide | 88.6
- C=CC=O (acrolein) + Br (hydrogen bromide) ⇌ O=CCCBr: reverse of the loss of hydrogen bromide | -14.4
- ON=CCCBr + O (water) ⇌ O=CCCBr + NO (hydroxylamine): reverse of the oxime formation | 12.6
- O=CCCCl + Br (hydrogen bromide) ⇌ O=CCCBr + Cl (hydrogen chloride): reverse of the exchange of bromine for chlorine | -2.1
- N#CC(O)CCC(F)(F)F ⇌ O=CCCC(F)(F)F + C#N (hydrogen cyanide): reverse of the addition of hydrogen cyanide to the carbonyl group | 12.5
- O=CC(Cl)CC(F)(F)F + Cl (hydrogen chloride) ⇌ O=CCCC(F)(F)F + ClCl (chlorine): reverse of the chlorination of a saturated carbon | 24.7
- O=CCC(Cl)C(F)(F)F + Cl (hydrogen chloride) ⇌ O=CCCC(F)(F)F + ClCl (chlorine): reverse of the chlorination of a saturated carbon | 23.7
- CN=CCCC(F)(F)F + O (water) ⇌ O=CCCC(F)(F)F + CN (methylamine): reverse of the imine formation with methylamine | 5.6
- ON=CCCC(F)(F)F + O (water) ⇌ O=CCCC(F)(F)F + NO (hydroxylamine): reverse of the oxime formation | 12.7
- OCCCC(F)(F)F ⇌ O=CCCC(F)(F)F + [H][H] (hydrogen): reverse of the hydrogenation of the C=O bond | 17.1
- OC(O)CCC(F)(F)F ⇌ O=CCCC(F)(F)F + O (water): reverse of the hydration of the carbonyl group | 7.2
- O=C(O)CCC(F)(F)F + O (water) ⇌ O=CCCC(F)(F)F + OO (hydrogen peroxide): reverse of the oxidation of the C(=O)-H group with hydrogen peroxide | 88.4
- O=CCCCO + Cl (hydrogen chloride) ⇌ O=CCCCCl + O (water): reverse of the exchange of chlorine for hydroxyl | -6.5
- O=C(O)CCCCl + O (water) ⇌ O=CCCCCl + OO (hydrogen peroxide): reverse of the oxidation of the C(=O)-H group with hydrogen peroxide | 88.7
- ON=CCCCCl + O (water) ⇌ O=CCCCCl + NO (hydroxylamine): reverse of the oxime formation | 12.1
- O=CCC(Cl)CCl + Cl (hydrogen chloride) ⇌ O=CCCCCl + ClCl (chlorine): reverse of the chlorination of a saturated carbon | 28.4
- OCCCCCl ⇌ O=CCCCCl + [H][H] (hydrogen): reverse of the hydrogenation of the C=O bond | 16.0
- CN=CCCCCl + O (water) ⇌ O=CCCCCl + CN (methylamine): reverse of the imine formation with methylamine | 4.9
- CC=O (acetaldehyde) + CCCCl ⇌ O=CCCCCl + C (methane): reverse of the exchange of groups with methane | -3.1
- C=CCC=O + Cl (hydrogen chloride) ⇌ O=CCCCCl: reverse of the loss of hydrogen chloride | -16.6
- C#CC(CC(N)=O)C(Cl)C=O + Cl (hydrogen chloride) ⇌ C#CC(CC=O)CC(N)=O + ClCl (chlorine): reverse of the chlorination of a saturated carbon | 27.4
- C#CC(CC=NC)CC(N)=O + O (water) ⇌ C#CC(CC=O)CC(N)=O + CN (methylamine): reverse of the imine formation with methylamine | 7.1
- C#CC(CC=O)C(Cl)C(N)=O + Cl (hydrogen chloride) ⇌ C#CC(CC=O)CC(N)=O + ClCl (chlorine): reverse of the chlorination of a saturated carbon | 28.2
- C#CC(CC(N)=O)CC(O)C#N ⇌ C#CC(CC=O)CC(N)=O + C#N (hydrogen cyanide): reverse of the addition of hydrogen cyanide to the carbonyl group | 17.0
- C#CC(CC=O)CC(=O)O + N (ammonia) ⇌ C#CC(CC=O)CC(N)=O + O (water): reverse of the hydrolysis of the C(=O)-N bond | -2.1
- C#CC(CC(N)=O)CC(O)OC ⇌ C#CC(CC=O)CC(N)=O + CO (methanol): reverse of the addition of methanol to the carbonyl group | 14.3
- C#CCCC=O + CCC(N)=O ⇌ C#CC(CC=O)CC(N)=O + C (methane): reverse of the exchange of groups with methane | -4.1
- C#CC(CC(N)=O)CC(O)O ⇌ C#CC(CC=O)CC(N)=O + O (water): reverse of the hydration of the carbonyl group | 9.4
- C#CCC(C)CC(O)OC ⇌ C#CCC(C)CC=O + CO (methanol): reverse of the addition of methanol to the carbonyl group | 10.9
- C#CCC(C)CC(O)O ⇌ C#CCC(C)CC=O + O (water): reverse of the hydration of the carbonyl group | 6.3
- C=CCC(C)CC=O ⇌ C#CCC(C)CC=O + [H][H] (hydrogen): reverse of the hydrogenation of the C#C bond to C=C | 39.0
- C#CCC(C)CC=NO + O (water) ⇌ C#CCC(C)CC=O + NO (hydroxylamine): reverse of the oxime formation | 12.1
- C#CCC(C)CC(=O)O + O (water) ⇌ C#CCC(C)CC=O + OO (hydrogen peroxide): reverse of the oxidation of the C(=O)-H group with hydrogen peroxide | 88.8
- C#CCC(C)CCO ⇌ C#CCC(C)CC=O + [H][H] (hydrogen): reverse of the hydrogenation of the C=O bond | 16.1
- C#CCCC + CCC=O (propanal) ⇌ C#CCC(C)CC=O + C (methane): reverse of the exchange of groups with methane | -4.7
- C#CCC(C)(Cl)CC=O + Cl (hydrogen chloride) ⇌ C#CCC(C)CC=O + ClCl (chlorine): reverse of the chlorination of a saturated carbon | 30.1
- C#CCC(CC(O)O)C(C)=O ⇌ C#CCC(CC=O)C(C)=O + O (water): reverse of the hydration of the carbonyl group | 6.6
- C#CCC(C(C)=O)C(Cl)C=O + Cl (hydrogen chloride) ⇌ C#CCC(CC=O)C(C)=O + ClCl (chlorine): reverse of the chlorination of a saturated carbon | 26.2
- C#CCC(CCO)C(C)=O ⇌ C#CCC(CC=O)C(C)=O + [H][H] (hydrogen): reverse of the hydrogenation of the C=O bond | 15.0
- C=CCC(CC=O)C(C)=O ⇌ C#CCC(CC=O)C(C)=O + [H][H] (hydrogen): reverse of the hydrogenation of the C#C bond to C=C | 40.2
- C#CCC(CC=O)C(C)=NC + O (water) ⇌ C#CCC(CC=O)C(C)=O + CN (methylamine): reverse of the imine formation with methylamine | 0.4
- C#CCC(CC(O)OC)C(C)=O ⇌ C#CCC(CC=O)C(C)=O + CO (methanol): reverse of the addition of methanol to the carbonyl group | 10.6
- C#CCC(CC=O)C(C)=NO + O (water) ⇌ C#CCC(CC=O)C(C)=O + NO (hydroxylamine): reverse of the oxime formation | 9.7
- C#CCC(CC=O)C(C)(O)O ⇌ C#CCC(CC=O)C(C)=O + O (water): reverse of the hydration of the carbonyl group | 4.5